## Calculated tautomeric equilibria (isolated molecules, 298.15 K, ±2 kJ/mol)

tautomer A                         tautomer B                         ΔH (A to B) (kJ/mol)  ΔG (A to B) (kJ/mol)  B at equilibrium (%)
CC#CC=C(O)OC(C)C                   CC#CCC(=O)OC(C)C                   -75.5                 -77.2                 >99
COC(O)=COC=CS(C)=O                 COC(=O)COC=CS(C)=O                 -107.2                -105.0                >99
COc1cccc(N=C(O)CSC)c1              COc1cccc(NC(=O)CSC)c1              -57.1                 -56.4                 >99
COc1cccc(NC(O)=CSC)c1              COc1cccc(NC(=O)CSC)c1              -86.2                 -85.9                 >99
C(#Cc1nnnn1C#Cc1c[nH]cn1)c1ccccc1  C(#Cc1nnnn1C#Cc1cnc[nH]1)c1ccccc1  4.0                   3.4                   20
C=C(O)Oc1c[nH]c2cc(C3CC3)ccc12     CC(=O)Oc1c[nH]c2cc(C3CC3)ccc12     -117.5                -118.3                >99
CC(O)=NC1CCC=CC1Br                 CC(=O)NC1CCC=CC1Br                 -55.2                 -56.2                 >99
C=C(O)NC1CCC=CC1Br                 CC(=O)NC1CCC=CC1Br                 -105.9                -109.8                >99